# Conformers (computed, isolated molecules, atoms numbered as in the SMILES, hydrogens last, ±0.4 kJ/mol)

## CC(=O)[C@@H]1CCC[C@H]1Cl

conformer: shape; ΔE (kJ/mol)
1: C1-C2-C4-C5 -76°; 0.0
2: C1-C2-C4-C5 -160°; 2.8
3: C1-C2-C4-C5 83°; 7.8
4: C1-C2-C4-C5 73°; 13.0

## O=C(Cc1ccccc1)[C@@H]1N[C@@H]1CNC1CCCCC1

conformer: shape | ΔE (kJ/mol)
1: O1-C2-C3-C4 94°; C2-C3-C4-C5 102°; O1-C2-C10-N11 -2°; N11-C12-C13-N14 86°; C12-C13-N14-C15 175°; N14 on C15 equatorial | 0.0
2: O1-C2-C3-C4 -104°; C2-C3-C4-C5 63°; O1-C2-C10-N11 9°; N11-C12-C13-N14 -153°; C12-C13-N14-C15 -180°; N14 on C15 axial | 3.2
3: O1-C2-C3-C4 17°; C2-C3-C4-C5 112°; O1-C2-C10-N11 10°; N11-C12-C13-N14 -142°; C12-C13-N14-C15 -45°; N14 on C15 equatorial | 4.7
4: O1-C2-C3-C4 131°; C2-C3-C4-C5 101°; O1-C2-C10-N11 12°; N11-C12-C13-N14 -151°; C12-C13-N14-C15 -123°; N14 on C15 equatorial | 9.8
5: O1-C2-C3-C4 105°; C2-C3-C4-C5 83°; O1-C2-C10-N11 142°; N11-C12-C13-N14 -36°; C12-C13-N14-C15 130°; N14 on C15 equatorial | 10.4

## FC(F)(F)[C@@H]1CC[C@@H](S)C1

1: F1-C2-C5-C6 57°; C7-C8-S9-H17 170° | 0.0
2: F1-C2-C5-C6 177°; C7-C8-S9-H17 -56° | 0.1
3: F1-C2-C5-C6 -63°; C7-C8-S9-H17 56° | 2.9
4: F1-C2-C5-C6 59°; C7-C8-S9-H17 -175° | 5.0

## FC(F)(F)[C@@H]1CC[C@H](S)C1

1: F1-C2-C5-C6 -64°; C7-C8-S9-H17 -59° | 0.0
2: F1-C2-C5-C6 176°; C7-C8-S9-H17 66° | 1.1
3: F1-C2-C5-C6 62°; C7-C8-S9-H17 -71° | 2.7

## CC(=O)Nc1c[nH]c(C(C)C)n1

1: C1-C2-N4-C5 178°; C2-N4-C5-C6 1°; N7-C8-C9-C10 118° | 0.0
2: C1-C2-N4-C5 -177°; C2-N4-C5-C6 -2°; N7-C8-C9-C10 -144° | 0.6
3: C1-C2-N4-C5 178°; C2-N4-C5-C6 1°; N7-C8-C9-C10 -62° | 1.8
4: C1-C2-N4-C5 0°; C2-N4-C5-C6 0°; N7-C8-C9-C10 119° | 17.2
5: C1-C2-N4-C5 -1°; C2-N4-C5-C6 0°; N7-C8-C9-C10 84° | 18.8

## CO[C@@H]1CCC=C[C@@H]1c1ccc(C(F)(F)F)cc1

1: C1-O2-C3-C4 -76°; C7-C8-C9-C10 150°; C11-C12-C13-F14 25° | 0.0
2: C1-O2-C3-C4 -132°; C7-C8-C9-C10 143°; C11-C12-C13-F14 148° | 0.3
3: C1-O2-C3-C4 -132°; C7-C8-C9-C10 -39°; C11-C12-C13-F14 -124° | 0.4
4: C1-O2-C3-C4 -75°; C7-C8-C9-C10 -39°; C11-C12-C13-F14 23° | 0.5
5: C1-O2-C3-C4 -157°; C7-C8-C9-C10 148°; C11-C12-C13-F14 -100° | 1.6